Isomers of C5H10ClNO3, computed (gas phase, 298.15 K, ±0.2 kcal/mol)

isomer: relative enthalpy (kcal/mol)
CC(=O)NC[C@H](O)[C@H](O)Cl: 2.4
CC(=O)NC[C@H](O)[C@@H](O)Cl: 0.0